Tautomeric equilibria, calculated (isolated molecules, 298.15 K, from a machine-learned potential, ±0.3 kcal/mol)

{"tautomer_a": "N=C=NCC(=O)O", "tautomer_b": "N=C=NC=C(O)O", "delta_h_a_to_b_kcal_per_mol": 19.8, "delta_g_a_to_b_kcal_per_mol": 19.8}
{"tautomer_a": "N=C=NCC(N)=O", "tautomer_b": "N=C=NCC(=N)O", "delta_h_a_to_b_kcal_per_mol": 12.1, "delta_g_a_to_b_kcal_per_mol": 12.6}
{"tautomer_a": "N=C=NCC(N)=O", "tautomer_b": "N=C=NC=C(N)O", "delta_h_a_to_b_kcal_per_mol": 18.8, "delta_g_a_to_b_kcal_per_mol": 19.4}
{"tautomer_a": "N=C=NCC=O", "tautomer_b": "N=C=NC=CO", "delta_h_a_to_b_kcal_per_mol": 2.8, "delta_g_a_to_b_kcal_per_mol": 3.0}
{"tautomer_a": "N=C=NCCC(=O)O", "tautomer_b": "N=C=NCC=C(O)O", "delta_h_a_to_b_kcal_per_mol": 23.9, "delta_g_a_to_b_kcal_per_mol": 23.8}